**Calculated enthalpies of isomers (isolated molecules, 298.15 K)**

**C15H12N4 (±0.04 eV)**

isomer	enthalpy above the lowest of these (eV)
C(C#Cn1ncnn1)#Cc1ccc2c(c1)CCCC2	4.493
N#Cc1cccc2cc(NCn3ccnc3)ccc12	0.000

**C10H17F2N5OS (±0.013 eV)**

isomer	enthalpy above the lowest of these (eV)
C[C@H]1CC[C@@H](N(CNO)c2nnc[nH]2)[C@@H](C(F)F)S1	0.222
C[C@H]1CC[C@@H](N(CNO)c2nnc[nH]2)[C@H](C(F)F)S1	0.140
C[C@H]1CC[C@H](N(CNO)c2nnc[nH]2)[C@H](C(F)F)S1	0.115
C[C@H]1CC[C@H](N(CNO)c2nnc[nH]2)[C@@H](C(F)F)S1	0.000

**C12H20N2O2S2 (±0.012 eV)**

isomer	enthalpy above the lowest of these (eV)
CCO[C@H](N[C@@H]1CSCC[C@@H]1SC)c1cnoc1	0.272
CCO[C@H](N[C@@H]1CSCC[C@H]1SC)c1cnoc1	0.108
CCO[C@H](N[C@H]1CSCC[C@H]1SC)c1cnoc1	0.096
CCO[C@H](N[C@H]1CSCC[C@@H]1SC)c1cnoc1	0.000

**C4H6NO2P (±0.016 eV)**

isomer	enthalpy above the lowest of these (eV)
C#CC[P@H]C[N+](=O)[O-]	4.826
N#CCC[P@H]C(=O)O	0.194
N#CC[P@H]CC(=O)O	0.000

**C7H10N2O5 (±0.01 eV)**

isomer	enthalpy above the lowest of these (eV)
CC(=O)N/C=N/OC(=O)COC(C)=O	0.203
CC(=O)N/C=N\OC(=O)COC(C)=O	0.000

**C10H14S2 (±0.02 eV)**

isomer	enthalpy above the lowest of these (eV)
CSCSCCc1ccccc1	0.442
CSCSCc1ccc(C)cc1	0.334
S[C@@H]1CC[C@@H](c2cccs2)CC1	0.216
CCSSCc1ccc(C)cc1	0.000

**C8H8FNO (±0.009 eV)**

isomer	enthalpy above the lowest of these (eV)
C/C(=N/O)c1ccc(F)cc1	0.098
C/C(=N\O)c1ccc(F)cc1	0.000

**C17H30ClN3 (±0.013 eV)**

isomer	enthalpy above the lowest of these (eV)
CC(C)(C)[C@]1(C)[C@H](Cl)CC[C@@H]1NC[C@@H]1CC[C@H](C#N)CN1	0.224
CC(C)(C)[C@]1(C)[C@H](Cl)CC[C@@H]1NC[C@H]1CC[C@@H](C#N)CN1	0.215
CC(C)(C)[C@]1(C)[C@H](Cl)CC[C@@H]1NC[C@@H]1CC[C@@H](C#N)CN1	0.183
CC(C)(C)[C@]1(C)[C@H](NC[C@H]2CC[C@@H](C#N)CN2)CC[C@H]1Cl	0.000